# Computed bond strengths (gas phase, 298.15 K, from a machine-learned potential, ±0.5 kcal/mol)

## C=CCC1C2CC12

| bond | radicals formed | bond dissociation enthalpy (kcal/mol) |
| --- | --- | --- |
| C-H | C=CCC1[C]2CC21 + [H] | 113.2 |
| C-H | [CH]=CCC1C2CC12 + [H] | 111.6 |
| C-H | C=[C]CC1C2CC12 + [H] | 107.9 |
| C-H | C=CCC1C2[CH]C21 + [H] | 100.6 |
| C-H | C=CC[C]1C2CC12 + [H] | 99.6 |
| C-C | [CH]=C + [CH2]C1C2CC12 | 97.4 |
| C-H | C=C[CH]C1C2CC12 + [H] | 83.7 |
| C-C | [CH2]C=C + [CH]1C2CC12 | 76.0 |

## Cc1cnnnc1O

| bond | radicals formed | bond dissociation enthalpy (kcal/mol) |
| --- | --- | --- |
| C-O | Cc1[c]nnnc1 + [OH] | 115.5 |
| C-H | Cc1[c]nnnc1O + [H] | 109.1 |
| C-C | [CH3] + Oc1[c]cnnn1 | 105.9 |
| O-H | Cc1cnnnc1[O] + [H] | 102.6 |
| C-H | [CH2]c1cnnnc1O + [H] | 90.3 |

## Cc1cccnc1Cl

| bond | radicals formed | bond dissociation enthalpy (kcal/mol) |
| --- | --- | --- |
| C-H | Cc1c[c]cnc1Cl + [H] | 113.9 |
| C-H | Cc1[c]ccnc1Cl + [H] | 112.4 |
| C-H | Cc1cc[c]nc1Cl + [H] | 108.6 |
| C-C | [CH3] + Clc1[c]cccn1 | 106.1 |
| C-Cl | Cc1[c]nccc1 + [Cl] | 93.3 |
| C-H | [CH2]c1cccnc1Cl + [H] | 90.5 |

## Sc1ccc(S)nc1

| bond | radicals formed | bond dissociation enthalpy (kcal/mol) |
| --- | --- | --- |
| C-H | Sc1c[c]c(S)nc1 + [H] | 113.5 |
| C-H | Sc1[c]cc(S)nc1 + [H] | 112.7 |
| C-H | Sc1[c]nc(S)cc1 + [H] | 107.7 |
| C-S | [SH] + Sc1cc[c]cn1 | 88.3 |
| C-S | Sc1cc[c]nc1 + [SH] | 85.3 |
| S-H | [S]c1ccc(S)cn1 + [H] | 84.2 |
| S-H | [S]c1ccc(S)nc1 + [H] | 78.8 |

## NCNC[N+](=O)[O-]

| bond | radicals formed | bond dissociation enthalpy (kcal/mol) |
| --- | --- | --- |
| N-H | [NH]CNC[N+](=O)[O-] + [H] | 102.8 |
| N-H | NC[N]C[N+](=O)[O-] + [H] | 101.7 |
| C-H | N[CH]NC[N+](=O)[O-] + [H] | 93.6 |
| C-N | [NH]CN + [CH2][N+](=O)[O-] | 87.4 |
| C-H | NCN[CH][N+](=O)[O-] + [H] | 84.0 |
| C-N | [NH2] + [CH2]NC[N+](=O)[O-] | 83.6 |
| C-N | [CH2]N + [NH]C[N+](=O)[O-] | 82.0 |
| C-N | [CH2]NCN + O=[N+][O-] | 58.7 |

## CC(C)(C)CC(=N)O

| bond | radicals formed | bond dissociation enthalpy (kcal/mol) |
| --- | --- | --- |
| C-O | CC(C)(C)C[C]=N + [OH] | 107.0 |
| C-H | [CH2]C(C)(C)CC(=N)O + [H] | 102.6 |
| O-H | CC(C)(C)CC(=N)[O] + [H] | 100.5 |
| N-H | CC(C)(C)CC(=[N])O + [H] | 98.7 |
| C-C | [CH2]C(C)(C)C + N=[C]O | 95.3 |
| C-H | CC(C)(C)[CH]C(=N)O + [H] | 93.4 |
| C-C | [CH3] + C[C](C)CC(=N)O | 86.8 |
| C-C | C[C](C)C + [CH2]C(=N)O | 79.9 |

## C#CC1CC(S)OC1=O

| bond | radicals formed | bond dissociation enthalpy (kcal/mol) |
| --- | --- | --- |
| C-H | [C]#CC1CC(S)OC1=O + [H] | 134.0 |
| C-C | [C]#C + O=C1[CH]CC(S)O1 | 116.9 |
| C-H | C#CC1[CH]C(S)OC1=O + [H] | 100.1 |
| C-H | C#CC1C[C](S)OC1=O + [H] | 94.3 |
| S-H | C#CC1CC([S])OC1=O + [H] | 88.5 |
| C-H | C#C[C]1CC(S)OC1=O + [H] | 83.8 |
| C-S | C#CC1C[CH]OC1=O + [SH] | 73.0 |

## C#Cc1cscc1S

| bond | radicals formed | bond dissociation enthalpy (kcal/mol) |
| --- | --- | --- |
| C-C | [C]#C + Sc1[c]csc1 | 144.0 |
| C-H | [C]#Cc1cscc1S + [H] | 128.4 |
| C-H | C#Cc1cs[c]c1S + [H] | 118.8 |
| C-H | C#Cc1[c]scc1S + [H] | 118.8 |
| C-S | C#Cc1[c]csc1 + [SH] | 91.8 |
| S-H | C#Cc1cscc1[S] + [H] | 80.1 |